Reaction thermochemistry (computed, isolated molecules, 298.15 K, ±3 kJ/mol)

reaction                                                                                       type                                heat of reaction (kJ/mol)  ΔG (kJ/mol)
O=C(NCF)NCc1ccccc1 + water (O) -> NCF + O=C(O)NCc1ccccc1                                       hydrolysis of the C(=O)-N bond      -1.7                       -8.9
O=C(NCO)NCF + water (O) -> NCO + O=C(O)NCF                                                     hydrolysis of the C(=O)-N bond      20.1                       12.6
O=C(NCO)NCO + chlorine (ClCl) -> O=C(NCO)NC(O)Cl + hydrogen chloride (Cl)                      chlorination of a saturated carbon  -123.2                     -122.5
O=C(NCc1ccccc1)NC1CCC1 + chlorine (ClCl) -> O=C(NCc1ccccc1Cl)NC1CCC1 + hydrogen chloride (Cl)  chlorination of the aromatic ring   -129.0                     -125.2